Computed geometry (gas phase, Å, at the energy minimum):

17
C6H9NO
H 3.169 0.557 -1.850
H 1.849 -0.904 0.023
C 1.459 -0.082 -0.548
C 2.149 0.690 -1.536
C 1.284 1.633 -2.016
H -2.800 -1.405 1.213
H -2.263 -0.274 2.462
H 1.409 2.399 -2.758
H 0.118 -0.711 1.834
H -1.881 -1.994 2.603
C 0.191 0.438 -0.477
C -0.703 -0.953 1.154
H -0.752 2.010 -1.488
H -0.422 -1.840 0.581
O -0.899 0.135 0.257
C -1.993 -1.168 1.903
N 0.082 1.470 -1.358
SMILES: CCOc1ccc[nH]1

23
C8H11BO3
O -1.136 -3.161 -2.975
H -1.439 -3.300 -3.875
H 0.641 -2.843 1.608
C 0.144 0.258 0.361
H -0.576 0.717 -1.575
C -0.091 -2.424 -0.360
H 1.659 1.623 2.086
B -0.944 -1.839 -2.712
H -1.027 -0.039 -3.479
C -0.315 -0.097 -0.908
C 0.492 -0.736 1.271
H 0.854 -0.488 2.257
C 0.596 3.496 1.956
H -0.184 -3.463 -0.639
H 0.914 3.845 2.937
H -0.416 3.849 1.772
C 0.644 1.989 1.907
O 0.214 1.593 0.613
C 0.369 -2.075 0.898
H 1.256 3.923 1.204
H -0.015 1.552 2.661
C -0.439 -1.431 -1.289
O -1.202 -0.949 -3.718
SMILES: CCOc1cccc(B(O)O)c1